Computed forces (±0.009 eV/Å), one bond to hydrogen stretched or pressed. Atoms in the order of the SMILES, hydrogens last

molecule,bond,relaxed length (Å),length (Å),"force on H, away from its neighbour (eV/Å)",energy above the relaxed shape (eV)
CN(CF)C(=O)CCCO,C7–H17,1.088,1.001,3.738,0.149
CC#Cc1ccnc([C@@H]2CO2)n1,C6–H17,1.082,1.191,-2.767,0.167
OB(O)/C=N/CC(F)F,O1–H10,0.960,1.248,-5.952,1.179
CC(=O)COC=O,C4–H12,1.088,0.958,6.431,0.369